## Electron affinities of radicals, computed (isolated molecules, 298.15 K, machine-learned potential, ±0.6 kcal/mol)

radical: anion; electron affinity (kcal/mol)
CC(C)(C)c1cc(Br)cc(C[NH])c1: CC(C)(C)c1cc(Br)cc(C[NH-])c1; 29.6
CC(C)(C)c1c(C(=O)NC2CCCC[N]2)ccc2c1CCCC2: CC(C)(C)c1c(C(=O)NC2CCCC[N-]2)ccc2c1CCCC2; 32.9
CC(C)(C)c1c[nH]c(OC2CCC(Br)CN2C[NH])n1: CC(C)(C)c1c[nH]c(OC2CCC(Br)CN2C[NH-])n1; 38.8
CC(C)(C)c1c[nH]c(C(=O)[CH]NO)n1: CC(C)(C)c1c[nH]c(C(=O)[CH-]NO)n1; 46.4
CC(C)(C)c1c(OC(F)F)ccc(C=N[O])c1Br: CC(C)(C)c1c(OC(F)F)ccc(C=N[O-])c1Br; 52.7
CC(C)(C)c1c(C#N)cccc1C=N[O]: CC(C)(C)c1c(C#N)cccc1C=N[O-]; 53.8
CC(C)(C)C1=C[N]C(OC2CCC(Br)CN2CN)=N1: CC(C)(C)c1c[n-]c(OC2CCC(Br)CN2CN)n1; 58.7
CC(C)(C)c1c(C=N[O])cnnc1S(N)(=O)=O: CC(C)(C)c1c(C=N[O-])cnnc1S(N)(=O)=O; 67.3
CC(C)(C)c1c(C(=O)[N]C2CCCCN2)ccc2c1CCCC2: CC(C)(C)c1c(C(=O)[N-]C2CCCCN2)ccc2c1CCCC2; 69.3
CC(C)(C)C1=C[N]N=N1: CC(C)(C)c1c[n-]nn1; 77.0
CC(C)(C)C1=C[N]C(C(=O)CNO)=N1: CC(C)(C)c1c[n-]c(C(=O)CNO)n1; 80.1
CC(C)(C)c1c(C=NO)cnnc1S([NH])(=O)=O: CC(C)(C)c1c(C=NO)cnnc1S([NH-])(=O)=O; 84.0